Geometry of CSC[C@H](Br)c1ccc(N)cc1, C9H12BrNS, computed (isolated molecules, Å, at the energy minimum)

24
CSC[C@H](Br)c1ccc(N)cc1 C9H12BrNS
H 2.0447 1.2766 1.5082
C -1.7110 -1.1970 1.0596
C 0.5640 0.8842 -1.9444
H -2.6426 -2.8123 1.8616
N -2.3651 -1.8722 2.0889
Br -0.5138 2.1789 -2.9820
C -0.2878 0.1766 -0.9412
H -1.0071 1.9560 0.0227
H 2.2586 2.1912 -2.1328
C 1.7363 1.6484 -1.3470
C -0.3154 -1.2139 -0.9125
H -1.0130 -2.9798 0.0873
C -1.0120 -1.8975 0.0766
C -0.9952 0.8736 0.0390
S 2.9702 0.5614 -0.5942
H 0.2281 -1.7733 -1.6627
H 3.0838 -0.1497 1.6432
H 0.9252 0.1857 -2.6935
H 1.3916 2.3722 -0.6083
H -2.2365 0.7587 1.7803
C -1.6961 0.2016 1.0258
H 1.4189 -0.3286 1.0529
C 2.2928 0.3166 1.0600
H -3.1188 -1.3572 2.5123

Rotational constants (GHz): 0.719, 0.414, 0.295